Computed bonds broken and formed (isolated molecules, 298.15 K, bond dissociation enthalpies in kJ/mol, from a machine-learned potential, ±2 kJ/mol)

COC(=O)COC(=O)C(O)C(N)=O + [H][H] → NC(=O)C(O)C(=O)OCC=O + CO: ΔH 45 kJ/mol
  broken: C-O in COC(=O)COC(=O)C(O)C(N)=O 425, H-H in [H][H] 435
  formed: C-H in NC(=O)C(O)C(=O)OCC=O 377, O-H in CO 438